Enthalpies of homolysis (calculated, isolated molecules, 298.15 K, ±0.02 eV):

O=CN1CCC(S)C1:

bond	radicals formed	enthalpy of homolysis (eV)
C-S	O=CN1C[CH]CC1 + [SH]	3.168
S-H	O=CN1CCC([S])C1 + [H]	3.808
C-H	O=CN1[CH]C(S)CC1 + [H]	3.902
C-H	O=CN1[CH]CC(S)C1 + [H]	3.969
C-N	[CH]=O + SC1CC[N]C1	3.980
C-H	O=CN1CC[C](S)C1 + [H]	4.060
C-H	O=[C]N1CCC(S)C1 + [H]	4.077
C-H	O=CN1C[CH]C(S)C1 + [H]	4.277

OB(O)C1CCC1OC(F)(F)F:

bond	radicals formed	enthalpy of homolysis (eV)
C-H	OB(O)[C]1CCC1OC(F)(F)F + [H]	4.080
C-H	OB(O)C1CC[C]1OC(F)(F)F + [H]	4.330
C-H	OB(O)C1C[CH]C1OC(F)(F)F + [H]	4.400
C-H	OB(O)C1[CH]CC1OC(F)(F)F + [H]	4.404
C-O	[O]C1CCC1B(O)O + F[C](F)F	4.405
C-O	OB(O)C1[CH]CC1 + [O]C(F)(F)F	4.496
C-B	O[B]O + FC(F)(F)OC1[CH]CC1	4.563
O-H	[O]B(O)C1CCC1OC(F)(F)F + [H]	4.969
C-F	OB(O)C1CCC1O[C](F)F + [F]	5.560
B-O	[OH] + O[B]C1CCC1OC(F)(F)F	6.518

CCc1cccc(NCCc2ccccc2)c1:

bond	radicals formed	enthalpy of homolysis (eV)
C-C	[CH2]Nc1cccc(CC)c1 + [CH2]c1ccccc1	3.050
C-N	CCc1cccc([NH])c1 + [CH2]Cc1ccccc1	3.256
C-C	[CH3] + [CH2]c1cccc(NCCc2ccccc2)c1	3.361
C-H	C[CH]c1cccc(NCCc2ccccc2)c1 + [H]	3.797
N-H	CCc1cccc([N]CCc2ccccc2)c1 + [H]	3.837
C-H	CCc1cccc(NC[CH]c2ccccc2)c1 + [H]	3.912
C-H	CCc1cccc(N[CH]Cc2ccccc2)c1 + [H]	3.968
C-H	[CH2]Cc1cccc(NCCc2ccccc2)c1 + [H]	4.399
C-N	CCc1c[c]ccc1 + [NH]CCc1ccccc1	4.415
C-C	[CH2]C + [c]1cccc(NCCc2ccccc2)c1	4.418
C-C	[CH2]CNc1cccc(CC)c1 + [c]1ccccc1	4.540
C-H	CCc1[c]c(NCCc2ccccc2)ccc1 + [H]	4.859
C-H	CCc1c[c]cc(NCCc2ccccc2)c1 + [H]	4.865
C-H	CCc1cccc(NCCc2[c]cccc2)c1 + [H]	4.872
C-H	CCc1cccc(NCCc2c[c]ccc2)c1 + [H]	4.875
C-H	CCc1cc[c]c(NCCc2ccccc2)c1 + [H]	4.876
C-H	CCc1cccc(NCCc2cc[c]cc2)c1 + [H]	4.892
C-H	CCc1[c]ccc(NCCc2ccccc2)c1 + [H]	4.924

CC(=O)NCO[SiH2]S:

bond	radicals formed	enthalpy of homolysis (eV)
S-H	CC(=O)NCO[SiH2][S] + [H]	3.826
C-C	[CH3] + O=[C]NCO[SiH2]S	3.887
Si-H	CC(=O)NCO[SiH]S + [H]	4.009
S-Si	CC(=O)NCO[SiH2] + [SH]	4.069
C-O	[CH2]NC(C)=O + [O][SiH2]S	4.096
C-H	CC(=O)N[CH]O[SiH2]S + [H]	4.155
C-N	C[C]=O + [NH]CO[SiH2]S	4.215
C-N	CC([NH])=O + [CH2]O[SiH2]S	4.239
C-H	[CH2]C(=O)NCO[SiH2]S + [H]	4.327
N-H	CC(=O)[N]CO[SiH2]S + [H]	4.684
O-Si	CC(=O)NC[O] + [SiH2]S	5.034

O=C(O)CC=CC(=O)CCc1ccccc1:

bond	radicals formed	enthalpy of homolysis (eV)
C-C	[CH2]C(=O)C=CCC(=O)O + [CH2]c1ccccc1	3.129
C-C	O=[C]O + [CH2]C=CC(=O)CCc1ccccc1	3.244
C-H	O=C(O)[CH]C=CC(=O)CCc1ccccc1 + [H]	3.518
C-C	O=[C]C=CCC(=O)O + [CH2]Cc1ccccc1	3.674
C-H	O=C(O)CC=CC(=O)C[CH]c1ccccc1 + [H]	3.886
C-H	O=C([CH]Cc1ccccc1)C=CCC(=O)O + [H]	3.970
C-C	[CH]=CCC(=O)O + O=[C]CCc1ccccc1	4.185
C-C	[CH2]C(=O)O + [CH]=CC(=O)CCc1ccccc1	4.207
C-C	[CH2]CC(=O)C=CCC(=O)O + [c]1ccccc1	4.468
C-H	O=C(O)C[C]=CC(=O)CCc1ccccc1 + [H]	4.663
C-H	O=C(O)CC=[C]C(=O)CCc1ccccc1 + [H]	4.709
C-O	O=[C]CC=CC(=O)CCc1ccccc1 + [OH]	4.725
O-H	[O]C(=O)CC=CC(=O)CCc1ccccc1 + [H]	4.794
C-H	O=C(O)CC=CC(=O)CCc1[c]cccc1 + [H]	4.878
C-H	O=C(O)CC=CC(=O)CCc1c[c]ccc1 + [H]	4.885
C-H	O=C(O)CC=CC(=O)CCc1cc[c]cc1 + [H]	4.905

N#CCC(=O)Nc1cccc(C#N)c1:

bond	radicals formed	enthalpy of homolysis (eV)
C-C	[CH2]C#N + N#Cc1cccc(N[C]=O)c1	3.457
C-N	N#CC[C]=O + N#Cc1cccc([NH])c1	3.811
C-H	N#C[CH]C(=O)Nc1cccc(C#N)c1 + [H]	3.961
N-H	N#CCC(=O)[N]c1cccc(C#N)c1 + [H]	4.335
C-N	N#CCC([NH])=O + N#Cc1c[c]ccc1	4.901
C-H	N#CCC(=O)Nc1c[c]cc(C#N)c1 + [H]	4.925
C-H	N#CCC(=O)Nc1[c]ccc(C#N)c1 + [H]	4.932
C-C	[C]#N + [CH2]C(=O)Nc1cccc(C#N)c1	4.988
C-H	N#CCC(=O)Nc1[c]c(C#N)ccc1 + [H]	4.988
C-H	N#CCC(=O)Nc1cc[c]c(C#N)c1 + [H]	5.003
C-C	N#CCC(=O)Nc1c[c]ccc1 + [C]#N	5.762

CCc1ccc(Br)cn1:

bond	radicals formed	enthalpy of homolysis (eV)
C-C	[CH3] + [CH2]c1ccc(Br)cn1	3.416
C-Br	CCc1cc[c]cn1 + [Br]	3.564
C-H	C[CH]c1ccc(Br)cn1 + [H]	3.784
C-C	[CH2]C + Brc1cc[c]nc1	4.330
C-H	[CH2]Cc1ccc(Br)cn1 + [H]	4.422
C-H	CCc1ccc(Br)[c]n1 + [H]	4.685
C-H	CCc1[c]cc(Br)cn1 + [H]	4.883
C-H	CCc1c[c]c(Br)cn1 + [H]	4.910

O=C1CCCCN1CO:

bond	radicals formed	enthalpy of homolysis (eV)
C-H	O=C1CCC[CH]N1CO + [H]	3.964
C-H	O=C1CCCCN1[CH]O + [H]	4.001
C-O	[CH2]N1CCCCC1=O + [OH]	4.030
C-H	O=C1[CH]CCCN1CO + [H]	4.055
C-N	O=C1CCCC[N]1 + [CH2]O	4.135
C-H	O=C1C[CH]CCN1CO + [H]	4.300
C-H	O=C1CC[CH]CN1CO + [H]	4.316
O-H	[O]CN1CCCCC1=O + [H]	4.651